Proton affinities of C#CC(N)C(=O)OCC(C)C (calculated, gas phase, 298.15 K, machine-learned potential, ±0.5 kcal/mol)

ion formed: atom | proton affinity (kcal/mol)
C#CC([NH3+])C(=O)OCC(C)C: N | 217.5
C#CC(N)C(=[OH+])OCC(C)C: O | 210.1